# Computed enthalpies of homolysis (isolated molecules, 298.15 K, ±2 kJ/mol)

## COc1c(C)ncc2c1C(N)C2

bond: radicals formed; enthalpy of homolysis (kJ/mol)
- C-O: methyl radical, [CH3] + Cc1ncc2c(c1[O])C(N)C2; 269
- C-O: methoxy radical, C[O] + Cc1[c]c2c(cn1)CC2N; 428
- C-C: COc1[c]ncc2c1C(N)C2 + methyl radical, [CH3]; 411
- C-N: COc1c(C)ncc2c1[CH]C2 + amino radical, [NH2]; 339
- C-H: [CH2]Oc1c(C)ncc2c1C(N)C2 + hydrogen atom, [H]; 408
- C-H: [CH2]c1ncc2c(c1OC)C(N)C2 + hydrogen atom, [H]; 378
- C-H: COc1c(C)n[c]c2c1C(N)C2 + hydrogen atom, [H]; 453
- C-H: COc1c(C)ncc2c1[C](N)C2 + hydrogen atom, [H]; 363
- N-H: COc1c(C)ncc2c1C([NH])C2 + hydrogen atom, [H]; 421
- C-H: COc1c(C)ncc2c1C(N)[CH]2 + hydrogen atom, [H]; 388

## C#CCN(C)C(=O)CC(C)C

- C-C: [C]#C + [CH2]N(C)C(=O)CC(C)C; 480
- C-N: C#C[CH2] + C[N]C(=O)CC(C)C; 320
- C-N: C#CC[N]C(=O)CC(C)C + methyl radical, [CH3]; 376
- C-N: C#CC[N]C + CC(C)C[C]=O; 381
- C-C: C#CCN(C)[C]=O + [CH2]C(C)C; 360
- C-C: C#CCN(C)C([CH2])=O + isopropyl radical, C[CH]C; 356
- C-C: C#CCN(C)C(=O)C[CH]C + methyl radical, [CH3]; 372
- C-H: [C]#CCN(C)C(=O)CC(C)C + hydrogen atom, [H]; 556
- C-H: C#C[CH]N(C)C(=O)CC(C)C + hydrogen atom, [H]; 342
- C-H: C#CCN([CH2])C(=O)CC(C)C + hydrogen atom, [H]; 391
- C-H: C#CCN(C)C(=O)[CH]C(C)C + hydrogen atom, [H]; 397
- C-H: C#CCN(C)C(=O)C[C](C)C + hydrogen atom, [H]; 405
- C-H: C#CCN(C)C(=O)CC([CH2])C + hydrogen atom, [H]; 425

## C=C(C)CS(C)(=O)=O

- C-C: C=[C]CS(C)(=O)=O + methyl radical, [CH3]; 421
- C-C: C=[C]C + [CH2]S(C)(=O)=O; 428
- C-S: [CH2]C(=C)C + C[S](=O)=O; 249
- C-S: C=C(C)C[S](=O)=O + methyl radical, [CH3]; 302
- C-H: [CH]=C(C)CS(C)(=O)=O + hydrogen atom, [H]; 469
- C-H: [CH2]C(=C)CS(C)(=O)=O + hydrogen atom, [H]; 373
- C-H: C=C(C)[CH]S(C)(=O)=O + hydrogen atom, [H]; 379
- C-H: [CH2]S(=O)(=O)CC(=C)C + hydrogen atom, [H]; 438

## CCC1CCC(C(C)C)C1

- C-C: methyl radical, [CH3] + [CH2]C1CCC(C(C)C)C1; 373
- C-C: ethyl radical, [CH2]C + CC(C)C1C[CH]CC1; 356
- C-C: CCC1C[CH]CC1 + isopropyl radical, C[CH]C; 352
- C-C: C[CH]C1CCC(CC)C1 + methyl radical, [CH3]; 369
- C-H: [CH2]CC1CCC(C(C)C)C1 + hydrogen atom, [H]; 424
- C-H: C[CH]C1CCC(C(C)C)C1 + hydrogen atom, [H]; 413
- C-H: CC[C]1CCC(C(C)C)C1 + hydrogen atom, [H]; 397
- C-H: CCC1[CH]CC(C(C)C)C1 + hydrogen atom, [H]; 403
- C-H: CCC1C[CH]C(C(C)C)C1 + hydrogen atom, [H]; 403
- C-H: CCC1CC[C](C(C)C)C1 + hydrogen atom, [H]; 398
- C-H: CCC1CCC([C](C)C)C1 + hydrogen atom, [H]; 408
- C-H: [CH2]C(C)C1CCC(CC)C1 + hydrogen atom, [H]; 426
- C-H: CCC1[CH]C(C(C)C)CC1 + hydrogen atom, [H]; 405

## C[Si](C)(C)c1ccn[nH]1

- C-Si: methyl radical, [CH3] + C[Si](C)c1ccn[nH]1; 384
- C-Si: C[Si](C)C + [c]1ccn[nH]1; 472
- C-H: [CH2][Si](C)(C)c1ccn[nH]1 + hydrogen atom, [H]; 424
- C-H: C[Si](C)(C)c1[c]cn[nH]1 + hydrogen atom, [H]; 502
- C-H: C[Si](C)(C)c1c[c]n[nH]1 + hydrogen atom, [H]; 490
- N-H: C[Si](C)(C)C1=CC=N[N]1 + hydrogen atom, [H]; 454

## CC(=O)C1CC(CO)OC1=O

- C-C: methyl radical, [CH3] + O=[C]C1CC(CO)OC1=O; 370
- C-C: acetyl radical, C[C]=O + O=C1[CH]CC(CO)O1; 328
- C-C: CC(=O)C1C[CH]OC1=O + [CH2]O; 370
- C-O: [CH2]C1CC(C(C)=O)C(=O)O1 + hydroxyl radical, [OH]; 404
- C-H: [CH2]C(=O)C1CC(CO)OC1=O + hydrogen atom, [H]; 403
- C-H: CC(=O)[C]1CC(CO)OC1=O + hydrogen atom, [H]; 375
- C-H: CC(=O)C1[CH]C(CO)OC1=O + hydrogen atom, [H]; 415
- C-H: CC(=O)C1C[C](CO)OC1=O + hydrogen atom, [H]; 411
- C-H: CC(=O)C1CC([CH]O)OC1=O + hydrogen atom, [H]; 405
- O-H: CC(=O)C1CC(C[O])OC1=O + hydrogen atom, [H]; 449

## CN(C)CSCCO

- C-N: methyl radical, [CH3] + C[N]CSCCO; 331
- C-N: C[N]C + [CH2]SCCO; 307
- C-S: [CH2]N(C)C + OCC[S]; 280
- C-S: CN(C)C[S] + [CH2]CO; 312
- C-C: [CH2]SCN(C)C + [CH2]O; 337
- C-O: [CH2]CSCN(C)C + hydroxyl radical, [OH]; 397
- C-H: [CH2]N(C)CSCCO + hydrogen atom, [H]; 388
- C-H: CN(C)[CH]SCCO + hydrogen atom, [H]; 369
- C-H: CN(C)CS[CH]CO + hydrogen atom, [H]; 398
- C-H: CN(C)CSC[CH]O + hydrogen atom, [H]; 373
- O-H: CN(C)CSCC[O] + hydrogen atom, [H]; 448

## CC(=O)CC(=O)Nc1cccc(C2CC2)c1

- C-C: methyl radical, [CH3] + O=[C]CC(=O)Nc1cccc(C2CC2)c1; 363
- C-C: acetyl radical, C[C]=O + [CH2]C(=O)Nc1cccc(C2CC2)c1; 340
- C-C: [CH2]C(C)=O + O=[C]Nc1cccc(C2CC2)c1; 347
- C-N: CC(=O)C[C]=O + [NH]c1cccc(C2CC2)c1; 363
- C-N: CC(=O)CC([NH])=O + [c]1cccc(C2CC2)c1; 473
- C-C: CC(=O)CC(=O)Nc1c[c]ccc1 + [CH]1CC1; 472
- C-H: [CH2]C(=O)CC(=O)Nc1cccc(C2CC2)c1 + hydrogen atom, [H]; 402
- C-H: CC(=O)[CH]C(=O)Nc1cccc(C2CC2)c1 + hydrogen atom, [H]; 377
- N-H: CC(=O)CC(=O)[N]c1cccc(C2CC2)c1 + hydrogen atom, [H]; 417
- C-H: CC(=O)CC(=O)Nc1[c]ccc(C2CC2)c1 + hydrogen atom, [H]; 477
- C-H: CC(=O)CC(=O)Nc1c[c]cc(C2CC2)c1 + hydrogen atom, [H]; 471
- C-H: CC(=O)CC(=O)Nc1cc[c]c(C2CC2)c1 + hydrogen atom, [H]; 473
- C-H: CC(=O)CC(=O)Nc1cccc([C]2CC2)c1 + hydrogen atom, [H]; 411
- C-H: CC(=O)CC(=O)Nc1cccc(C2[CH]C2)c1 + hydrogen atom, [H]; 452
- C-H: CC(=O)CC(=O)Nc1[c]c(C2CC2)ccc1 + hydrogen atom, [H]; 470